Calculated geometry and vibrations (gas phase, Å, at the energy minimum)

**CON1C[C@H](O)CC1=O, C5H9NO3**

18
C5H9NO3
H 1.72 -1.75 -1.05
H 1.12 1.98 1.81
H -0.26 3.11 1.97
C 0.92 -1.04 -1.27
C -0.46 -1.55 -0.85
N -0.12 0.51 0.10
H -0.44 1.40 2.47
H -0.97 -2.10 -1.64
O -0.40 -2.44 0.24
C 0.03 2.08 1.76
O 2.06 0.97 -0.45
O -0.43 1.82 0.44
H 0.95 -0.81 -2.34
H -0.00 -1.97 0.98
C -1.21 -0.27 -0.49
H -2.00 -0.45 0.23
H -1.62 0.24 -1.37
C 1.09 0.27 -0.53

Vibrational wavenumbers, cm⁻¹: 75, 107, 119, 180, 196, 315, 340, 382, 389, 449, 515, 591, 643, 706, 808, 868, 900, 974, 1005, 1055, 1092, 1108, 1177, 1181, 1205, 1221, 1246, 1262, 1286, 1324, 1341, 1397, 1438, 1459, 1465, 1488, 1519, 1528, 1804, 3030, 3038, 3067, 3122, 3129, 3130, 3143, 3159, 3810
Zero-point energy: 92.6 kcal/mol
Entropy at 298.15 K (vibrations below 60 cm^-1 counted as 60): 388.3 J/(mol K)
Rotational constants (GHz): 2.641, 1.337, 1.064

**CON1C[C@H](c2ccccc2)CC1=O, C11H13NO2**

27
C11H13NO2
C 0.72 1.00 3.29
C 0.70 0.48 2.01
H 1.36 0.09 -5.18
H 1.64 0.24 1.52
H -0.53 -2.51 -0.06
O 1.23 -2.56 -2.23
C 0.19 0.58 -1.10
H -0.43 1.39 -1.47
H -2.61 1.35 3.78
H -1.58 -0.38 -0.37
H 1.12 0.99 -0.70
O 1.27 0.05 -3.17
H 0.61 -1.38 -4.52
H 1.67 1.15 3.80
C -1.68 1.11 3.28
C 0.69 -1.66 -1.64
C -1.69 0.59 1.99
C -0.47 1.31 3.94
C -0.54 -0.29 -0.06
H 0.99 -1.78 0.45
H -0.46 1.72 4.94
H -0.30 0.16 -4.52
C 0.68 -0.30 -4.42
N 0.45 -0.39 -2.14
C -0.51 0.27 1.34
H -2.64 0.44 1.49
C 0.13 -1.66 -0.23

Vibrational wavenumbers, cm⁻¹: 40, 51, 70, 97, 141, 173, 193, 248, 268, 291, 316, 411, 438, 472, 536, 546, 602, 625, 638, 659, 712, 773, 773, 837, 859, 920, 931, 947, 989, 1003, 1007, 1019, 1051, 1061, 1090, 1105, 1119, 1173, 1179, 1183, 1202, 1215, 1221, 1238, 1249, 1266, 1274, 1322, 1343, 1353, 1389, 1407, 1465, 1470, 1488, 1491, 1519, 1533, 1538, 1633, 1655, 1798, 3027, 3038, 3060, 3068, 3114, 3123, 3135, 3158, 3169, 3172, 3188, 3197, 3209
Zero-point energy: 140.5 kcal/mol
Entropy at 298.15 K (vibrations below 60 cm^-1 counted as 60): 466.6 J/(mol K)
Rotational constants (GHz): 1.950, 0.325, 0.315

**CS(=O)(=O)[C@H]1CC(=O)N(C#N)C1, C6H8N2O3S**

20
C6H8N2O3S
O 0.88 -2.43 -1.38
H -1.68 0.32 -1.97
H -1.45 -1.21 -1.15
C -0.74 2.13 1.65
H 0.72 0.22 -2.16
H 1.46 1.30 0.28
N -0.79 2.82 2.58
S 1.26 -1.31 -0.57
C -1.19 -0.16 -1.13
N -0.63 1.33 0.58
H 1.26 -2.48 1.41
H -0.37 -1.84 1.07
C -1.67 0.50 0.15
C 0.32 0.10 -1.16
O 2.63 -0.89 -0.50
H 0.55 2.25 -0.91
C 0.54 1.35 -0.30
O -2.72 0.37 0.71
H 0.92 -0.75 1.71
C 0.70 -1.61 1.08

Vibrational wavenumbers, cm⁻¹: 47, 56, 86, 144, 163, 211, 217, 232, 296, 318, 378, 431, 446, 484, 511, 544, 572, 628, 649, 713, 761, 811, 923, 951, 969, 990, 1038, 1058, 1090, 1162, 1187, 1214, 1227, 1265, 1294, 1319, 1326, 1360, 1382, 1408, 1457, 1463, 1476, 1539, 1830, 2301, 3060, 3066, 3077, 3109, 3126, 3140, 3164, 3174
Zero-point energy: 92.7 kcal/mol
Entropy at 298.15 K (vibrations below 60 cm^-1 counted as 60): 446.5 J/(mol K)
Rotational constants (GHz): 1.565, 0.599, 0.529